# Conformers (calculated, gas phase, atoms numbered as in the SMILES, hydrogens last, machine-learned potential, ±0.4 kJ/mol)

## C1C[C@H]2CC[C@@H]3CSCC[C@]23CO1

{"conformer": "1", "shape": "C4 on C3 equatorial; C10 on C11 equatorial; C6 on C11 axial; C5 on C6 axial; C12 on C11 axial; C3 on C11 equatorial", "energy_above_the_lowest_kj_per_mol": 0.00}
{"conformer": "2", "shape": "differs in other angles", "energy_above_the_lowest_kj_per_mol": 16.59}
{"conformer": "3", "shape": "differs in other angles", "energy_above_the_lowest_kj_per_mol": 19.23}
{"conformer": "4", "shape": "differs in other angles", "energy_above_the_lowest_kj_per_mol": 20.47}
{"conformer": "5", "shape": "differs in other angles", "energy_above_the_lowest_kj_per_mol": 24.76}

## C1C[C@H]2CC[C@H]3NCC[C@]23C1

{"conformer": "1", "shape": "differs in other angles", "energy_above_the_lowest_kj_per_mol": 0.00}
{"conformer": "2", "shape": "differs in other angles", "energy_above_the_lowest_kj_per_mol": 7.07}

## C1C[C@H]2CC[C@@H]3NCC[C@]23C1

{"conformer": "1", "shape": "differs in other angles", "energy_above_the_lowest_kj_per_mol": 0.00}
{"conformer": "2", "shape": "differs in other angles", "energy_above_the_lowest_kj_per_mol": 3.36}
{"conformer": "3", "shape": "differs in other angles", "energy_above_the_lowest_kj_per_mol": 7.08}

## C1C[C@H]2CC[C@@H]3NCC[C@@]23C1

{"conformer": "1", "shape": "differs in other angles", "energy_above_the_lowest_kj_per_mol": 0.00}
{"conformer": "2", "shape": "differs in other angles", "energy_above_the_lowest_kj_per_mol": 3.21}

## C1C[C@H]2CC[C@H]3NCC[C@H]3[C@H]2C1

{"conformer": "1", "shape": "differs in other angles", "energy_above_the_lowest_kj_per_mol": 0.00}
{"conformer": "2", "shape": "C2 on C3 axial; N7 on C6 equatorial; C9 on C10 axial; C12 on C11 equatorial", "energy_above_the_lowest_kj_per_mol": 3.43}
{"conformer": "3", "shape": "differs in other angles", "energy_above_the_lowest_kj_per_mol": 4.10}
{"conformer": "4", "shape": "differs in other angles", "energy_above_the_lowest_kj_per_mol": 7.23}

## C1C[C@H]2CC[C@H]3NCC[C@@H]3[C@H]2C1

{"conformer": "1", "shape": "C2 on C3 axial; N7 on C6 equatorial; C9 on C10 equatorial; C12 on C11 equatorial", "energy_above_the_lowest_kj_per_mol": 0.00}
{"conformer": "2", "shape": "C2 on C3 axial; N7 on C6 equatorial; C9 on C10 equatorial; C12 on C11 equatorial", "energy_above_the_lowest_kj_per_mol": 0.75}
{"conformer": "3", "shape": "differs in other angles", "energy_above_the_lowest_kj_per_mol": 11.61}